**Geometry and vibrations (calculated, gas phase, Å, at the energy minimum)**

C=C(C)CSSC[S@](C)=O, C6H12OS3:

Frequencies (harmonic, cm-1): 30, 55, 67, 87, 105, 147, 175, 184, 209, 246, 268, 288, 352, 368, 391, 419, 508, 527, 656, 662, 695, 751, 770, 824, 832, 910, 941, 950, 970, 1005, 1033, 1068, 1093, 1141, 1180, 1194, 1271, 1327, 1333, 1393, 1413, 1444, 1454, 1471, 1474, 1489, 1504, 1699, 3030, 3036, 3039, 3043, 3091, 3122, 3129, 3139, 3141, 3149, 3158, 3236
Zero-point energy: 453 kJ/mol
Entropy at 298.15 K (vibrations below 60 cm^-1 counted as 60): 484.8 J/(mol K)
Rotational constants (GHz): 1.412, 0.535, 0.454

22
C6H12OS3
C -1.57 1.36 -1.25
C -0.33 1.46 -1.72
C 0.22 2.72 -2.33
C 0.59 0.29 -1.65
S 2.00 0.54 -0.50
S 1.13 0.89 1.30
C 0.91 -0.76 2.01
S -0.79 -1.35 1.79
C -0.52 -2.93 2.61
O -0.97 -1.66 0.35
H -2.25 2.20 -1.28
H -1.92 0.44 -0.81
H 1.08 3.08 -1.76
H -0.53 3.51 -2.33
H 0.55 2.55 -3.35
H 0.07 -0.61 -1.35
H 1.10 0.12 -2.60
H 1.59 -1.46 1.54
H 1.10 -0.69 3.08
H -0.27 -2.77 3.65
H 0.27 -3.47 2.09
H -1.46 -3.48 2.54

C#CC[C@](N)(O)CC(=O)O, C6H9NO3:

Frequencies (harmonic, cm-1): 51, 74, 91, 144, 192, 297, 320, 342, 350, 360, 394, 443, 516, 532, 549, 574, 642, 658, 668, 687, 827, 863, 905, 931, 947, 972, 1042, 1102, 1160, 1175, 1205, 1264, 1305, 1345, 1353, 1415, 1455, 1465, 1483, 1671, 1791, 2181, 3057, 3068, 3105, 3127, 3465, 3507, 3593, 3764, 3778
Zero-point energy: 396 kJ/mol
Entropy at 298.15 K (vibrations below 60 cm^-1 counted as 60): 421.4 J/(mol K)
Rotational constants (GHz): 2.120, 0.889, 0.730

19
C6H9NO3
C -2.82 1.28 -1.17
C -1.94 0.47 -1.31
C -0.89 -0.54 -1.45
C 0.32 -0.31 -0.55
N 0.96 0.94 -0.91
O 1.12 -1.46 -0.77
C -0.12 -0.24 0.92
C 1.04 -0.13 1.87
O 2.21 -0.22 1.57
O 0.63 0.08 3.13
H -3.58 2.01 -1.06
H -1.29 -1.53 -1.23
H -0.54 -0.56 -2.48
H 1.81 1.06 -0.38
H 1.21 0.92 -1.89
H 1.91 -1.35 -0.22
H -0.66 -1.15 1.17
H -0.79 0.60 1.08
H 1.43 0.12 3.67

Oc1ccc(-c2ccc(F)cc2)cc1, C12H9FO:

Frequencies (harmonic, cm-1): 58, 66, 88, 172, 249, 263, 340, 356, 391, 420, 425, 427, 460, 526, 528, 552, 642, 652, 674, 724, 745, 823, 827, 830, 842, 850, 864, 951, 962, 977, 979, 1024, 1034, 1045, 1113, 1121, 1177, 1192, 1195, 1265, 1289, 1295, 1317, 1319, 1331, 1364, 1430, 1472, 1538, 1570, 1630, 1645, 1658, 1666, 3168, 3183, 3187, 3189, 3191, 3209, 3214, 3215, 3844
Zero-point energy: 465 kJ/mol
Entropy at 298.15 K (vibrations below 60 cm^-1 counted as 60): 434.4 J/(mol K)
Rotational constants (GHz): 2.864, 0.291, 0.271

23
C12H9FO
O -1.44 -2.00 3.97
C -1.02 -1.45 2.80
C -0.83 -0.07 2.77
C -0.41 0.54 1.60
C -0.16 -0.20 0.44
C 0.30 0.46 -0.80
C -0.20 0.07 -2.04
C 0.22 0.68 -3.22
C 1.15 1.70 -3.13
F 1.56 2.30 -4.26
C 1.67 2.12 -1.92
C 1.24 1.50 -0.76
C -0.35 -1.58 0.49
C -0.78 -2.20 1.66
H -1.51 -2.95 3.86
H -1.04 0.51 3.66
H -0.28 1.62 1.58
H -0.95 -0.71 -2.09
H -0.17 0.39 -4.18
H 2.40 2.92 -1.90
H 1.65 1.80 0.19
H -0.14 -2.18 -0.38
H -0.91 -3.28 1.68